## Conformers, computed (gas phase, atoms numbered as in the SMILES, hydrogens last, machine-learned potential, ±0.4 kJ/mol)

### CN(C)/C=C(/O)CN

conformer	shape	relative energy (kJ/mol)
1	C1-N2-C4-C5 -132°; C4-C5-O6-H16 -164°; C4-C5-C7-N8 145°; C5-C7-N8-H19 -81°; hydrogen bond O6-H···N8 2.03 Å	0.0
2	C1-N2-C4-C5 121°; C4-C5-O6-H16 1°; C4-C5-C7-N8 -118°; C5-C7-N8-H19 61°	10.4
3	C1-N2-C4-C5 -6°; C4-C5-O6-H16 -154°; C4-C5-C7-N8 137°; C5-C7-N8-H19 -78°; hydrogen bond O6-H···N8 2.06 Å	15.8
4	C1-N2-C4-C5 116°; C4-C5-O6-H16 2°; C4-C5-C7-N8 53°; C5-C7-N8-H19 -66°	18.0

### CN(C)/C=C(\O)CN

conformer	shape	relative energy (kJ/mol)
1	C1-N2-C4-C5 -117°; C4-C5-O6-H16 0°; C4-C5-C7-N8 119°; C5-C7-N8-H19 58°	0.0
2	C1-N2-C4-C5 118°; C4-C5-O6-H16 0°; C4-C5-C7-N8 0°; C5-C7-N8-H19 59°	3.3
3	C1-N2-C4-C5 116°; C4-C5-O6-H16 0°; C4-C5-C7-N8 120°; C5-C7-N8-H19 173°	4.6
4	C1-N2-C4-C5 116°; C4-C5-O6-H16 0°; C4-C5-C7-N8 -7°; C5-C7-N8-H19 -71°	5.1

### CN(C)/C=C(/O)Cc1ccncc1

conformer	shape	relative energy (kJ/mol)
1	C1-N2-C4-C5 113°; C4-C5-O6-H21 4°; C4-C5-C7-C8 -101°; C5-C7-C8-C9 96°	0.0
2	C1-N2-C4-C5 -136°; C4-C5-O6-H21 -1°; C4-C5-C7-C8 -96°; C5-C7-C8-C9 158°	3.4
3	C1-N2-C4-C5 -110°; C4-C5-O6-H21 158°; C4-C5-C7-C8 -125°; C5-C7-C8-C9 70°	4.2
4	C1-N2-C4-C5 -1°; C4-C5-O6-H21 -7°; C4-C5-C7-C8 102°; C5-C7-C8-C9 157°	16.9
5	C1-N2-C4-C5 -2°; C4-C5-O6-H21 -139°; C4-C5-C7-C8 126°; C5-C7-C8-C9 -54°	18.7